Conformers, calculated (gas phase, atoms numbered as in the SMILES, hydrogens last, ±0.1 kcal/mol)

CS[C@H]1C[C@H]2CCC[C@]2([C@H](C)CO)CC[C@H]1NN

conformer	shape	energy above the lowest (kcal/mol)
1	C1-S2-C3-C4 79°; C8-C9-C10-C11 -79°; C9-C10-C12-O13 61°; C10-C12-O13-H38 76°; C15-C16-N17-N18 -55°; hydrogen bond N17-H···O13 2.14 Å	0.00
2	C1-S2-C3-C4 -32°; C8-C9-C10-C11 -72°; C9-C10-C12-O13 -86°; C10-C12-O13-H38 -68°; C15-C16-N17-N18 -62°	1.18
3	C1-S2-C3-C4 68°; C8-C9-C10-C11 53°; C9-C10-C12-O13 -83°; C10-C12-O13-H38 -174°; C15-C16-N17-N18 -169°	1.56
4	C1-S2-C3-C4 65°; C8-C9-C10-C11 78°; C9-C10-C12-O13 -45°; C10-C12-O13-H38 -58°; C15-C16-N17-N18 -67°	2.15
5	C1-S2-C3-C4 55°; C8-C9-C10-C11 -40°; C9-C10-C12-O13 79°; C10-C12-O13-H38 -176°; C15-C16-N17-N18 -172°	2.43

CS[C@H]1C[C@H]2CCC[C@]2([C@H](C)CO)CC[C@@H]1NN

conformer	shape	energy above the lowest (kcal/mol)
1	C1-S2-C3-C4 80°; C8-C9-C10-C11 69°; C9-C10-C12-O13 -157°; C10-C12-O13-H38 -174°; C15-C16-N17-N18 74°	0.00
2	C1-S2-C3-C4 -68°; C8-C9-C10-C11 71°; C9-C10-C12-O13 85°; C10-C12-O13-H38 179°; C15-C16-N17-N18 73°	0.77
3	C1-S2-C3-C4 -64°; C8-C9-C10-C11 -86°; C9-C10-C12-O13 71°; C10-C12-O13-H38 70°; C15-C16-N17-N18 161°	1.84
4	C1-S2-C3-C4 161°; C8-C9-C10-C11 56°; C9-C10-C12-O13 -89°; C10-C12-O13-H38 -176°; C15-C16-N17-N18 57°	2.17
5	C1-S2-C3-C4 -65°; C8-C9-C10-C11 70°; C9-C10-C12-O13 -157°; C10-C12-O13-H38 -71°; C15-C16-N17-N18 144°	2.38

CS[C@H]1C[C@H]2CCC[C@]2([C@@H](C)CO)CC[C@H]1NN

conformer	shape	energy above the lowest (kcal/mol)
1	C1-S2-C3-C4 77°; C8-C9-C10-C11 -71°; C9-C10-C12-O13 166°; C10-C12-O13-H38 -53°; C15-C16-N17-N18 -170°	0.00
2	C1-S2-C3-C4 133°; C8-C9-C10-C11 -73°; C9-C10-C12-O13 168°; C10-C12-O13-H38 179°; C15-C16-N17-N18 -173°	1.17
3	C1-S2-C3-C4 69°; C8-C9-C10-C11 -160°; C9-C10-C12-O13 -62°; C10-C12-O13-H38 -174°; C15-C16-N17-N18 -59°	3.15
4	C1-S2-C3-C4 74°; C8-C9-C10-C11 -57°; C9-C10-C12-O13 79°; C10-C12-O13-H38 168°; C15-C16-N17-N18 -158°	4.40
5	C1-S2-C3-C4 -75°; C8-C9-C10-C11 -62°; C9-C10-C12-O13 -66°; C10-C12-O13-H38 -172°; C15-C16-N17-N18 -168°	4.62

CS[C@H]1C[C@H]2CCC[C@@]2([C@H](C)CO)CC[C@@H]1NN

conformer	shape	energy above the lowest (kcal/mol)
1	C1-S2-C3-C4 -57°; C8-C9-C10-C11 175°; C9-C10-C12-O13 -86°; C10-C12-O13-H38 -179°; C15-C16-N17-N18 73°	0.00
2	C1-S2-C3-C4 -57°; C8-C9-C10-C11 -175°; C9-C10-C12-O13 -165°; C10-C12-O13-H38 -176°; C15-C16-N17-N18 73°	0.03
3	C1-S2-C3-C4 -58°; C8-C9-C10-C11 175°; C9-C10-C12-O13 -80°; C10-C12-O13-H38 -67°; C15-C16-N17-N18 73°	0.28
4	C1-S2-C3-C4 76°; C8-C9-C10-C11 63°; C9-C10-C12-O13 -171°; C10-C12-O13-H38 -71°; C15-C16-N17-N18 74°	0.88
5	C1-S2-C3-C4 79°; C8-C9-C10-C11 -58°; C9-C10-C12-O13 -84°; C10-C12-O13-H38 80°; C15-C16-N17-N18 74°	2.63

CS[C@H]1C[C@H]2CCCC[C@H](CCc3ncc[nH]3)[C@H]2[C@H](S(N)(=O)=O)C1

conformer	shape	energy above the lowest (kcal/mol)
1	C1-S2-C3-C4 66°; C9-C10-C11-C12 165°; C10-C11-C12-C13 -56°; C11-C12-C13-N14 -50°; C18-C19-S20-N21 -56°; S2 on C3 equatorial; C6 on C5 equatorial; C10 on C18 axial; S20 on C19 axial; hydrogen bond N17-H···O22 2.13 Å	0.00
2	C1-S2-C3-C4 69°; C9-C10-C11-C12 89°; C10-C11-C12-C13 67°; C11-C12-C13-N14 -94°; C18-C19-S20-N21 60°; S2 on C3 equatorial; C6 on C5 equatorial; C10 on C18 axial; S20 on C19 axial	0.89
3	C1-S2-C3-C4 165°; C9-C10-C11-C12 65°; C10-C11-C12-C13 49°; C11-C12-C13-N14 -112°; C18-C19-S20-N21 163°; S2 on C3 equatorial; C6 on C5 equatorial; C10 on C18 axial; S20 on C19 axial	2.27
4	C1-S2-C3-C4 -70°; C9-C10-C11-C12 168°; C10-C11-C12-C13 -58°; C11-C12-C13-N14 -61°; C18-C19-S20-N21 74°; hydrogen bond N17-H···O22 2.16 Å	2.52
5	C1-S2-C3-C4 69°; C9-C10-C11-C12 63°; C10-C11-C12-C13 169°; C11-C12-C13-N14 -56°; C18-C19-S20-N21 166°; S2 on C3 equatorial; C6 on C5 equatorial; C10 on C18 axial; S20 on C19 axial	2.88

CS[C@H]1C[C@H]2CCCC[C@@H](CCc3ncc[nH]3)[C@H]2[C@H](S(N)(=O)=O)C1

conformer	shape	energy above the lowest (kcal/mol)
1	C1-S2-C3-C4 69°; C9-C10-C11-C12 -73°; C10-C11-C12-C13 -66°; C11-C12-C13-N14 -34°; C18-C19-S20-N21 171°; S2 on C3 equatorial; C6 on C5 equatorial; C10 on C18 axial; S20 on C19 axial	0.00
2	C1-S2-C3-C4 70°; C9-C10-C11-C12 -61°; C10-C11-C12-C13 -57°; C11-C12-C13-N14 106°; C18-C19-S20-N21 62°; S2 on C3 equatorial; C6 on C5 equatorial; C10 on C18 axial; S20 on C19 axial	1.33
3	C1-S2-C3-C4 170°; C9-C10-C11-C12 -70°; C10-C11-C12-C13 -66°; C11-C12-C13-N14 -30°; C18-C19-S20-N21 168°; S2 on C3 equatorial; C6 on C5 equatorial; C10 on C18 axial; S20 on C19 axial	1.47
4	C1-S2-C3-C4 171°; C9-C10-C11-C12 -52°; C10-C11-C12-C13 -50°; C11-C12-C13-N14 143°; C18-C19-S20-N21 -54°; hydrogen bond N17-H···O22 2.06 Å	2.03
5	C1-S2-C3-C4 -64°; C9-C10-C11-C12 -172°; C10-C11-C12-C13 -174°; C11-C12-C13-N14 -108°; C18-C19-S20-N21 -178°; hydrogen bond N17-H···O22 2.12 Å	2.49